Geometry (calculated, gas phase, Å, at the energy minimum)

29
C9H17NO2
H 0.7904 2.2995 1.4556
H -1.5494 2.6841 0.5518
H -0.2541 0.9231 -2.4681
C -1.3854 1.8839 -0.1706
H 1.3708 0.6307 -1.8359
O 2.0421 -1.3639 -0.6615
H 0.4144 3.9229 -0.4470
C 0.5672 3.0965 -1.1417
H 1.0371 -3.4239 0.2814
H -0.2639 -3.3478 -0.9259
C 0.0967 1.7833 -0.5231
O -1.8668 -1.9809 0.6656
C 0.9076 1.4887 0.7354
C -0.5180 -2.9827 2.3543
H -1.3209 -2.6998 3.0272
H -0.3689 -4.0627 2.3780
H 0.5711 0.5676 1.2130
C 0.3165 0.6817 -1.5686
H -1.7549 0.9588 0.2752
C 0.8351 -1.5305 -0.6509
C 0.2214 -2.8206 -0.1037
N -0.0662 -0.6419 -1.1228
C -0.8320 -2.5484 0.9528
H -1.0371 -0.8453 -0.9427
H 1.9665 1.3778 0.5034
H 0.0151 3.3193 -2.0564
H -1.9850 2.1033 -1.0562
H 0.4216 -2.5260 2.6688
H 1.6291 3.0530 -1.3872

Structure: CC(=O)CC(=O)NCC(C)(C)C

51
C14H28N6O2Si
H -3.2252 5.3863 -0.6186
H -1.2410 2.0077 0.7783
H 1.1076 -1.8165 3.5068
C -2.4570 4.6509 -0.3749
C -2.1215 0.2147 -0.0072
H 0.9261 -2.5083 0.5393
C -0.2360 -0.8591 1.2742
H -0.0466 0.0474 1.8554
H -2.6388 -0.0104 0.9268
C 3.4243 -1.5669 1.6693
H 3.4090 -0.0092 -0.2118
H -2.1088 4.8550 0.6386
N 4.3586 -3.8385 -2.2518
N -0.6957 1.6740 -1.2028
H 2.2389 -1.0896 -0.9527
H -0.8983 -1.4655 -0.6529
Si -3.1121 2.9101 -0.5157
H 5.3542 -3.0201 -0.0768
H -1.0402 -1.3921 1.7860
H -4.5879 3.2704 -2.4672
H -4.9191 1.6358 0.6143
C -1.7273 1.6872 -0.1535
C 1.0010 -1.7630 1.3431
H -1.6153 4.7985 -1.0520
H -2.7806 -0.0712 -0.8322
C -4.4862 2.6315 0.7204
H -4.0973 1.5823 -2.3811
H 4.2574 -0.8899 1.4898
C 0.1000 0.4453 -0.9776
H -4.1183 2.7282 1.7434
O 3.8040 -2.8795 1.1447
N 3.5057 -4.4214 -2.9678
C -3.7484 2.6079 -2.2499
N 2.4678 -3.8419 -1.0693
H 0.0431 -3.0229 2.7826
O 2.3117 -4.4536 -2.2914
H -5.2872 3.3600 0.5863
H -2.9799 2.8034 -2.9997
C 0.9962 -2.5097 2.6710
H 3.3371 -1.7805 2.7296
C 1.4422 0.8213 -0.3688
N 2.2391 -0.9890 1.1684
C 3.7160 -3.4804 -1.0827
H -1.1627 1.5850 -2.0980
H 1.7803 -3.2619 2.7251
H 1.9163 1.5131 -1.0661
N 4.3812 -2.7448 -0.1299
H 1.3038 1.3650 0.5673
H 0.3016 -0.0139 -1.9485
C -0.7719 -0.5217 -0.1179
C 2.3801 -0.3593 -0.1419

Structure: C[C@H]1C[C@H]2C[C@H]([Si](C)(C)C)N[C@H]2CCN1CONc1nnon1